## Calculated geometry and vibrations (isolated molecules, Å, at the energy minimum)

### NC[C@]1(O)C[C@@H](OCCCl)C[C@H]1CCc1cnc(S(N)(=O)=O)s1, C13H22ClN3O4S2

45
C13H22ClN3O4S2
N -4.631 1.695 -0.266
C -3.268 2.183 -0.485
C -2.301 1.381 0.392
O -2.808 1.398 1.711
C -0.911 1.996 0.360
C -0.289 1.474 -0.921
O 1.122 1.561 -0.828
C 1.808 1.573 -2.061
C 3.014 0.671 -1.988
Cl 2.526 -1.053 -2.074
C -0.803 0.027 -1.030
C -2.103 -0.054 -0.197
C -2.130 -1.169 0.852
C -1.121 -1.109 2.011
C 0.267 -1.582 1.688
C 0.666 -2.818 1.251
N 2.009 -2.985 1.048
C 2.633 -1.879 1.331
S 4.389 -1.718 1.196
N 4.802 -2.673 -0.048
O 4.976 -2.271 2.367
O 4.627 -0.366 0.810
S 1.649 -0.577 1.849
H -5.311 2.398 -0.513
H -4.827 0.880 -0.831
H -2.952 2.142 -1.532
H -3.230 3.223 -0.161
H -3.771 1.382 1.608
H -0.926 3.084 0.423
H -0.330 1.619 1.204
H -0.625 2.073 -1.775
H 2.159 2.590 -2.271
H 1.159 1.258 -2.881
H 3.547 0.794 -1.049
H 3.681 0.845 -2.828
H -0.035 -0.624 -0.617
H -0.956 -0.282 -2.064
H -2.941 -0.273 -0.865
H -3.124 -1.173 1.301
H -2.018 -2.126 0.335
H -1.096 -0.103 2.424
H -1.503 -1.747 2.810
H -0.001 -3.644 1.058
H 4.356 -2.374 -0.908
H 4.623 -3.646 0.159

Frequencies (harmonic, cm-1): 26, 40, 48, 55, 57, 62, 85, 91, 110, 116, 119, 144, 164, 186, 199, 210, 246, 259, 276, 280, 300, 308, 324, 335, 342, 359, 375, 406, 428, 458, 465, 471, 508, 513, 551, 571, 587, 600, 621, 628, 636, 662, 676, 696, 734, 740, 771, 838, 853, 864, 869, 879, 894, 898, 903, 949, 959, 971, 998, 1024, 1047, 1066, 1081, 1083, 1097, 1105, 1118, 1125, 1132, 1142, 1164, 1177, 1186, 1207, 1215, 1220, 1242, 1244, 1267, 1285, 1288, 1292, 1300, 1326, 1334, 1340, 1345, 1353, 1363, 1380, 1393, 1398, 1406, 1421, 1440, 1441, 1451, 1479, 1481, 1488, 1499, 1500, 1503, 1508, 1550, 1608, 1659, 2995, 3001, 3011, 3015, 3032, 3048, 3059, 3060, 3068, 3080, 3090, 3095, 3113, 3124, 3126, 3165, 3217, 3497, 3525, 3611, 3612, 3693
Zero-point energy: 961.3 kJ/mol
Entropy at 298.15 K (vibrations below 60 cm^-1 counted as 60): 682.1 J/(mol K)
Rotational constants (GHz): 0.390, 0.137, 0.118

### C#C[C@H](NC(N)=O)C(=O)O, C5H6N2O3

16
C5H6N2O3
C -0.674 1.429 2.769
C -0.525 0.696 1.826
C -0.361 -0.161 0.652
N 0.887 0.123 -0.013
C 1.254 -0.783 -0.996
N 2.291 -0.355 -1.786
O 0.701 -1.855 -1.134
C -1.552 0.040 -0.289
O -1.515 0.693 -1.293
O -2.641 -0.591 0.167
H -0.802 2.063 3.611
H -0.357 -1.208 0.952
H 1.014 1.093 -0.254
H 2.943 0.300 -1.393
H 2.692 -1.076 -2.358
H -3.354 -0.409 -0.459

Frequencies (harmonic, cm-1): 40, 70, 86, 124, 126, 265, 288, 378, 390, 410, 430, 473, 541, 583, 603, 652, 665, 674, 683, 746, 778, 910, 994, 1039, 1116, 1164, 1211, 1276, 1301, 1376, 1404, 1537, 1637, 1787, 1833, 2186, 3108, 3463, 3597, 3600, 3719, 3772
Zero-point energy: 305.2 kJ/mol
Entropy at 298.15 K (vibrations below 60 cm^-1 counted as 60): 420.6 J/(mol K)
Rotational constants (GHz): 1.948, 1.009, 0.792